## Conformers of CC#C/C=C\C(=O)Cc1ccc(C#N)cc1, calculated (isolated molecules, atoms numbered as in the SMILES, hydrogens last, machine-learned potential, ±0.004 eV)

conformer	shape	relative energy (eV)
1	C4-C5-C6-O7 -179°; C5-C6-C8-C9 -82°; C6-C8-C9-C10 149°	0.000
2	C4-C5-C6-O7 -167°; C5-C6-C8-C9 83°; C6-C8-C9-C10 -120°	0.007
3	C4-C5-C6-O7 -177°; C5-C6-C8-C9 -79°; C6-C8-C9-C10 -18°	0.007
4	C4-C5-C6-O7 180°; C5-C6-C8-C9 -180°; C6-C8-C9-C10 -90°	0.013